## Tautomers (computed, gas phase, 298.15 K, machine-learned potential, ±4 kJ/mol)

tautomer A: tautomer B, ΔH (A to B) (kJ/mol), ΔG (A to B) (kJ/mol), B at equilibrium (%)
- CS(=O)(=O)c1[nH]cnc1C#Cc1cn[nH]c1C#CC(F)F: CS(=O)(=O)c1nc[nH]c1C#Cc1c[nH]nc1C#CC(F)F, 11.5, 9.9, 2
- CS(=O)(=O)c1[nH]cnc1C#Cc1c[nH]nc1C#CC(F)F: CS(=O)(=O)c1nc[nH]c1C#Cc1c[nH]nc1C#CC(F)F, 9.7, 7.7, 4
- CS(=O)(=O)c1nc[nH]c1C#Cc1cn[nH]c1C#CC(F)F: CS(=O)(=O)c1nc[nH]c1C#Cc1c[nH]nc1C#CC(F)F, 3.6, 3.0, 23
- CS(=O)(=O)c1ncc(N=C(O)Nc2cccc3ccccc23)s1: CS(=O)(=O)c1ncc(NC(=O)Nc2cccc3ccccc23)s1, -55.2, -55.6, >99
- CS(=O)(=O)c1ncc(NC(O)=Nc2cccc3ccccc23)s1: CS(=O)(=O)c1ncc(NC(=O)Nc2cccc3ccccc23)s1, -47.9, -48.6, >99